Conformers (computed, isolated molecules, atoms numbered as in the SMILES, hydrogens last, machine-learned potential, ±0.004 eV):

**O=C[C@H]1C[C@@H](Cl)CCC1=O**

conformer: shape, energy above the lowest (eV)
1: O1-C2-C3-C4 6°, 0.000
2: O1-C2-C3-C4 -138°, 0.015
3: O1-C2-C3-C4 19°, 0.053
4: O1-C2-C3-C4 8°, 0.126
5: O1-C2-C3-C4 38°, 0.134

**O=S(=O)(c1nscc1C#CN(O)c1ncsn1)[C@H]1CNCO1**

1: O1-S2-C4-N5 160°; C10-N11-O12-H24 -126°; C10-N11-C13-N14 -177°; O1-S2-C18-C19 -43°, 0.000
2: O1-S2-C4-N5 2°; C10-N11-O12-H24 120°; C10-N11-C13-N14 -17°; O1-S2-C18-C19 -60°, 0.158
3: O1-S2-C4-N5 25°; C10-N11-O12-H24 110°; C10-N11-C13-N14 -17°; O1-S2-C18-C19 77°, 0.170
4: O1-S2-C4-N5 5°; C10-N11-O12-H24 -102°; C10-N11-C13-N14 -44°; O1-S2-C18-C19 -53°, 0.172
5: O1-S2-C4-N5 -108°; C10-N11-O12-H24 -115°; C10-N11-C13-N14 -176°; O1-S2-C18-C19 -174°, 0.210

**C[C@](COC(=O)c1ccoc1)(CC(F)(F)F)Nc1nnns1**

1: C1-C2-C3-O4 48°; C2-C3-O4-C5 94°; C3-O4-C5-O6 -6°; O4-C5-C7-C8 -2°; C1-C2-C12-C13 174°; hydrogen bond N17-H···O6 1.97 Å, 0.000
2: C1-C2-C3-O4 -60°; C2-C3-O4-C5 175°; C3-O4-C5-O6 0°; O4-C5-C7-C8 180°; C1-C2-C12-C13 -51°, 0.106
3: C1-C2-C3-O4 51°; C2-C3-O4-C5 101°; C3-O4-C5-O6 3°; O4-C5-C7-C8 180°; C1-C2-C12-C13 -53°, 0.110
4: C1-C2-C3-O4 52°; C2-C3-O4-C5 101°; C3-O4-C5-O6 3°; O4-C5-C7-C8 -1°; C1-C2-C12-C13 -53°, 0.119
5: C1-C2-C3-O4 179°; C2-C3-O4-C5 173°; C3-O4-C5-O6 -3°; O4-C5-C7-C8 177°; C1-C2-C12-C13 -56°, 0.142